Proton affinities, calculated (gas phase, 298.15 K, ±2 kJ/mol):

**CC#CCC(=O)C(=O)COC**

ion formed	atom	proton affinity (kJ/mol)
CC#CCC(=[OH+])C(=O)COC	O	833
CC#CCC(=O)C(=O)C[OH+]C	O	832
CC#CCC(=O)C(=[OH+])COC	O	821

**CPC1CCC1**

ion formed	atom	proton affinity (kJ/mol)
C[PH2+]C1CCC1	P	931

**C#CCNC(=O)OCS(C)(=O)=O**

ion formed	atom	proton affinity (kJ/mol)
C#CCNC(=[OH+])OCS(C)(=O)=O	O	864

**C#Cc1coc(C(=O)OC)n1**

ion formed	atom	proton affinity (kJ/mol)
C#Cc1coc(C(=O)OC)[nH+]1	N	884
C#Cc1coc(C(=[OH+])OC)n1	O	833
C#Cc1coc(C(=O)[OH+]C)n1	O	755